Reaction energies, calculated (gas phase, 298.15 K, machine-learned potential, ±2 kJ/mol):

reaction: type | ΔH (kJ/mol) | Gibbs energy of reaction (kJ/mol)
- [C-]#[N+]CCC(C)=O + methane (C) = acetone (CC(C)=O) + [C-]#[N+]CC: exchange of groups with methane | 8.9 | 1.8
- CCC1C=C(CCl)C1 + chlorine (ClCl) = CC(Cl)C1C=C(CCl)C1 + hydrogen chloride (Cl): chlorination of a saturated carbon | -135.1 | -131.6
- CC(=O)NC(Br)CO + methane (C) = ethane (CC) + O=CNC(Br)CO: exchange of groups with methane | 40.1 | 39.6
- COC(CC(C)(C)C)=NCCC#N + chlorine (ClCl) = COC(CC(C)(C)C)=NC(Cl)CC#N + hydrogen chloride (Cl): chlorination of a saturated carbon | -130.4 | -127.3
- CC(=O)CCC(=O)Cl + methane (C) = acetone (CC(C)=O) + CCC(=O)Cl: exchange of groups with methane | 13.1 | 2.1
- CP[Si](C)(C)C + chlorine (ClCl) = C[Si](C)(C)PCCl + hydrogen chloride (Cl): chlorination of a saturated carbon | -110.1 | -105.7